## Computed reaction enthalpies from bond strengths (isolated molecules, 298.15 K, bond dissociation enthalpies in kJ/mol, machine-learned potential, ±2 kJ/mol)

CC(C)(C)c1ncccc1[N+](=O)[O-] + ClCl -> CC(C)(Cl)c1ncccc1[N+](=O)[O-] + CCl
Broken: C-C in CC(C)(C)c1ncccc1[N+](=O)[O-] 309.4, Cl-Cl in ClCl 242.0
Formed: C-Cl in CC(C)(Cl)c1ncccc1[N+](=O)[O-] 292.2, C-Cl in CCl 349.7
ΔH = 551.4 - 641.9 = -90.5 kJ/mol

CC(C)c1cccnc1C(=O)O + Cl -> CC(Cl)c1cccnc1C(=O)O + C
Broken: C-C in CC(C)c1cccnc1C(=O)O 319.2, Cl-H in Cl 431.1
Formed: C-Cl in CC(Cl)c1cccnc1C(=O)O 302.7, C-H in C 438.0
ΔH = 750.3 - 740.7 = 9.6 kJ/mol

CC(C)c1cccnc1C=O + Cl -> CC(C)Cl + O=Cc1ccccn1
Broken: C-C in CC(C)c1cccnc1C=O 425.1, Cl-H in Cl 431.1
Formed: C-Cl in CC(C)Cl 356.8, C-H in O=Cc1ccccn1 481.6
ΔH = 856.2 - 838.4 = 17.8 kJ/mol